## Electron affinities of radicals (calculated, isolated molecules, 298.15 K, ±0.02 eV)

radical: anion; electron affinity (eV)
- Cc1cc(C[O])ccn1: Cc1cc(C[O-])ccn1; 2.368